# Geometry, computed (gas phase, Å, at the energy minimum)

## C1CC[C@@H]2[C@@H](C1)C[C@H]1CCCS[C@H]1[C@@H]2COC1CC1, C17H28OS

47
C17H28OS
C 1.04 3.51 -1.81
C -0.28 3.86 -1.13
C -1.08 2.59 -0.84
C -0.28 1.62 0.02
C 1.05 1.26 -0.65
C 1.84 2.53 -0.97
C 1.87 0.32 0.22
C 1.09 -0.93 0.62
C 1.92 -1.91 1.46
C 2.26 -1.42 2.86
C 1.02 -1.11 3.67
S 0.03 0.21 2.93
C -0.23 -0.57 1.30
C -1.08 0.38 0.44
C -1.66 -0.36 -0.76
O -2.31 -1.54 -0.31
C -2.83 -2.27 -1.37
C -2.90 -3.74 -1.17
C -1.90 -3.16 -2.14
H 0.83 3.07 -2.79
H 1.62 4.42 -1.99
H -0.86 4.54 -1.75
H -0.08 4.38 -0.19
H -2.02 2.83 -0.34
H -1.33 2.12 -1.79
H -0.02 2.15 0.95
H 0.83 0.76 -1.60
H 2.12 3.01 -0.03
H 2.77 2.26 -1.48
H 2.18 0.86 1.12
H 2.79 0.02 -0.31
H 0.82 -1.46 -0.31
H 1.35 -2.85 1.55
H 2.84 -2.15 0.92
H 2.89 -0.53 2.80
H 2.84 -2.19 3.37
H 0.39 -2.00 3.78
H 1.27 -0.76 4.67
H -0.80 -1.48 1.48
H -1.93 0.71 1.05
H -0.89 -0.63 -1.48
H -2.39 0.28 -1.27
H -3.63 -1.78 -1.91
H -3.76 -4.27 -1.57
H -2.52 -4.11 -0.24
H -0.87 -3.16 -1.82
H -2.06 -3.29 -3.20

Rotational constants (GHz): 0.355, 0.299, 0.201

## c1cnc(CS[C@@H]2C[C@@H]3CCS[C@@H]3CCS2)cn1, C13H18N2S3

36
C13H18N2S3
C -1.41 3.19 0.76
C -0.94 2.80 -0.48
N -1.43 1.73 -1.12
C -2.40 1.05 -0.51
C -2.91 -0.18 -1.18
S -2.71 -1.70 -0.22
C -0.91 -2.00 -0.31
C -0.12 -1.03 0.56
C 1.35 -1.40 0.81
C 1.80 -0.80 2.14
C 1.82 0.72 1.94
S 2.40 0.98 0.23
C 2.35 -0.80 -0.19
C 2.18 -1.01 -1.68
C 0.79 -0.77 -2.25
S -0.34 -2.16 -2.02
C -2.89 1.47 0.74
N -2.40 2.53 1.38
H -1.00 4.05 1.27
H -0.14 3.34 -0.97
H -3.98 -0.11 -1.35
H -2.41 -0.31 -2.14
H -0.84 -3.00 0.12
H -0.63 -1.01 1.53
H -0.17 -0.02 0.16
H 1.46 -2.49 0.82
H 1.13 -1.07 2.96
H 2.80 -1.15 2.39
H 0.83 1.16 2.05
H 2.50 1.21 2.63
H 3.34 -1.20 0.08
H 2.48 -2.03 -1.92
H 2.89 -0.35 -2.19
H 0.34 0.16 -1.90
H 0.85 -0.70 -3.34
H -3.68 0.92 1.23

Rotational constants (GHz): 0.396, 0.332, 0.239

## c1cnc(CS[C@@H]2C[C@H]3CCS[C@@H]3CCS2)cn1, C13H18N2S3

36
C13H18N2S3
C -1.69 -1.79 -4.00
C -1.92 -0.73 -3.14
N -2.16 -0.90 -1.84
C -2.17 -2.17 -1.40
C -2.40 -2.40 0.06
S -0.85 -2.48 0.99
C -0.34 -0.75 0.87
C 1.13 -0.66 1.27
C 1.64 0.77 1.50
C 3.16 0.79 1.57
C 3.58 2.24 1.53
S 2.58 2.97 0.21
C 1.19 1.79 0.43
C -0.08 2.56 0.80
C -1.38 1.77 0.76
S -1.45 0.31 1.84
C -1.93 -3.23 -2.28
N -1.70 -3.06 -3.57
H -1.50 -1.63 -5.05
H -1.91 0.29 -3.50
H -3.01 -1.60 0.48
H -2.89 -3.35 0.23
H -0.47 -0.44 -0.17
H 1.29 -1.23 2.18
H 1.71 -1.13 0.48
H 1.25 1.12 2.46
H 3.58 0.27 0.71
H 3.52 0.29 2.48
H 4.63 2.38 1.28
H 3.38 2.74 2.48
H 1.05 1.29 -0.53
H 0.07 2.98 1.80
H -0.18 3.40 0.12
H -2.20 2.40 1.09
H -1.61 1.43 -0.25
H -1.94 -4.25 -1.91

Rotational constants (GHz): 0.524, 0.187, 0.171

## c1cnc(CS[C@@H]2C[C@H]3CCS[C@H]3CCS2)cn1, C13H18N2S3

36
C13H18N2S3
C -2.67 2.97 -3.72
C -3.34 1.76 -3.56
N -3.35 1.10 -2.40
C -2.69 1.67 -1.39
C -2.66 0.94 -0.08
S -1.44 -0.40 -0.06
C 0.09 0.54 -0.22
C 1.27 -0.42 -0.44
C 1.33 -1.70 0.39
C 2.67 -2.40 0.16
C 2.69 -3.61 1.07
S 2.03 -3.00 2.65
C 1.13 -1.58 1.92
C 1.58 -0.28 2.59
C 0.51 0.81 2.57
S 0.39 1.79 1.06
C -2.04 2.89 -1.55
N -2.02 3.55 -2.72
H -2.67 3.48 -4.67
H -3.88 1.31 -4.38
H -2.44 1.62 0.74
H -3.62 0.45 0.09
H 0.00 1.16 -1.12
H 1.26 -0.72 -1.49
H 2.18 0.16 -0.29
H 0.55 -2.38 0.03
H 2.80 -2.67 -0.89
H 3.48 -1.72 0.44
H 2.06 -4.40 0.68
H 3.69 -4.00 1.24
H 0.07 -1.73 2.15
H 2.52 0.08 2.17
H 1.78 -0.51 3.64
H 0.72 1.56 3.33
H -0.47 0.38 2.79
H -1.52 3.35 -0.72

Rotational constants (GHz): 0.766, 0.160, 0.150

## N#C[C@@H]1S[C@@H](C#N)[C@]2(C(=O)O)N[C@@H]2[C@H]1C(F)(F)[N+](=O)[O-], C9H6F2N4O4S

26
C9H6F2N4O4S
N 0.22 2.75 3.37
C 0.01 1.96 2.56
C -0.21 0.92 1.56
S 0.08 -0.67 2.41
C -0.43 -1.71 1.02
C -1.84 -1.49 0.72
N -2.94 -1.22 0.47
C 0.43 -1.47 -0.21
C 0.11 -2.44 -1.31
O -0.54 -3.44 -1.13
O 0.64 -2.09 -2.48
N 1.86 -1.19 -0.05
C 0.98 -0.13 -0.52
C 0.72 1.11 0.34
C 0.22 2.23 -0.56
F 1.13 2.54 -1.47
F -0.09 3.33 0.13
N -1.05 1.82 -1.32
O -2.09 1.93 -0.69
O -0.91 1.38 -2.44
H -1.26 0.94 1.26
H -0.30 -2.74 1.36
H 0.42 -2.78 -3.12
H 2.04 -1.07 0.95
H 1.12 0.09 -1.56
H 1.69 1.47 0.70

Rotational constants (GHz): 0.442, 0.318, 0.254